## Conformers (computed, isolated molecules, atoms numbered as in the SMILES, hydrogens last, ±0.4 kJ/mol)

### N#Cc1ccc([C@@H](CCN)N=O)cc1

conformer  shape                                                                                           energy above the lowest (kJ/mol)
1          C5-C6-C7-C8 110°; C6-C7-C8-C9 -58°; C7-C8-C9-N10 -57°; C8-C9-N10-H22 -68°; C6-C7-N11-O12 140°   0.00
2          C5-C6-C7-C8 111°; C6-C7-C8-C9 180°; C7-C8-C9-N10 56°; C8-C9-N10-H22 162°; C6-C7-N11-O12 136°    3.46
3          C5-C6-C7-C8 119°; C6-C7-C8-C9 -61°; C7-C8-C9-N10 -180°; C8-C9-N10-H22 70°; C6-C7-N11-O12 130°   6.18
4          C5-C6-C7-C8 118°; C6-C7-C8-C9 -63°; C7-C8-C9-N10 -179°; C8-C9-N10-H22 -68°; C6-C7-N11-O12 130°  6.90
5          C5-C6-C7-C8 117°; C6-C7-C8-C9 -60°; C7-C8-C9-N10 -61°; C8-C9-N10-H22 66°; C6-C7-N11-O12 136°    7.17

### CP(C)/C=C/C=N/O

conformer  shape                                                   energy above the lowest (kJ/mol)
1          C1-P2-C4-C5 129°; C4-C5-C6-N7 180°; C6-N7-O8-H18 -180°  0.00
2          C1-P2-C4-C5 175°; C4-C5-C6-N7 179°; C6-N7-O8-H18 -180°  5.32
3          C1-P2-C4-C5 52°; C4-C5-C6-N7 -180°; C6-N7-O8-H18 180°   11.15
4          C1-P2-C4-C5 132°; C4-C5-C6-N7 -14°; C6-N7-O8-H18 179°   12.74
5          C1-P2-C4-C5 131°; C4-C5-C6-N7 3°; C6-N7-O8-H18 -179°    12.79

### CP(C)/C=C/C=N\O

conformer  shape                                                   energy above the lowest (kJ/mol)
1          C1-P2-C4-C5 123°; C4-C5-C6-N7 179°; C6-N7-O8-H18 180°   0.00
2          C1-P2-C4-C5 -130°; C4-C5-C6-N7 180°; C6-N7-O8-H18 180°  2.75
3          C1-P2-C4-C5 51°; C4-C5-C6-N7 -180°; C6-N7-O8-H18 -180°  13.20
4          C1-P2-C4-C5 -130°; C4-C5-C6-N7 -1°; C6-N7-O8-H18 180°   13.92